## Calculated electron affinities of radicals (isolated molecules, 298.15 K, from a machine-learned potential, ±2 kJ/mol)

radical: anion, electron affinity (kJ/mol)
CN(C)CC#CC[O]: CN(C)CC#CC[O-], 207.6
[CH2]C(=O)OC1CC(C#N)C(=O)O1: [CH2-]C(=O)OC1CC(C#N)C(=O)O1, 260.3
CC(=O)OC1C[C](C#N)C(=O)O1: CC(=O)OC1C[C-](C#N)C(=O)O1, 297.7
[NH]C(=O)C=CB(O)O: [NH-]C(=O)C=CB(O)O, 364.6
NC(=O)C=CB([O])O: NC(=O)C=CB([O-])O, 320.6
N#Cc1ccc([CH]C(=O)C=[N+]=[N-])cc1: N#Cc1ccc([CH-]C(=O)C=[N+]=[N-])cc1, 271.8
CO[CH]C(=O)C=CCNC(C)=O: CO[CH-]C(=O)C=CCNC(C)=O, 222.5
COCC(=O)C=CC[N]C(C)=O: COCC(=O)C=CC[N-]C(C)=O, 299.8
[CH2]C(=O)NCC=CC(=O)COC: [CH2-]C(=O)NCC=CC(=O)COC, 187.5
[CH2]C(=O)OCSCC1CC1: [CH2-]C(=O)OCSCC1CC1, 206.4
[CH2]C(=O)c1ccnc(C(=O)O)n1: [CH2-]C(=O)c1ccnc(C(=O)O)n1, 272.1
CC(=O)c1ccnc(C([O])=O)n1: CC(=O)c1ccnc(C(=O)[O-])n1, 358.8
CCc1cc2ccc([NH])cc2o1: CCc1cc2ccc([NH-])cc2o1, 152.8